Reaction enthalpies from bond strengths (computed, isolated molecules, 298.15 K, bond dissociation enthalpies in kcal/mol, ±0.5 kcal/mol):

CC(O)(C#N)CC(=O)O + O (water) -> CC(O)(C#N)CC(=O)OO + [H][H] (hydrogen)
Broken: O-H in CC(O)(C#N)CC(=O)O 113.1, O-H in O (water) 118.6
Formed: O-O in CC(O)(C#N)CC(=O)OO 48.0, H-H in [H][H] (hydrogen) 104.1
ΔH = 231.7 - 152.1 = 79.6 kcal/mol